Calculated bond dissociation enthalpy by substituent (gas phase, 298.15 K, ±2 kJ/mol)

substituent	molecule	product	bond dissociation enthalpy (kJ/mol)
carbamoyl	COCNC(=O)C(N)C(N)=O	CO[CH]NC(=O)C(N)C(N)=O + [H]	393
trifluoromethyl	COCNC(=O)C(N)C(F)(F)F	CO[CH]NC(=O)C(N)C(F)(F)F + [H]	394
formyl	COCNC(=O)C(N)C=O	CO[CH]NC(=O)C(N)C=O + [H]	394
hydroxymethyl	COCNC(=O)C(N)CO	CO[CH]NC(=O)C(N)CO + [H]	394
mercapto	COCNC(=O)C(N)S	CO[CH]NC(=O)C(N)S + [H]	394
cyano	COCNC(=O)C(N)C#N	CO[CH]NC(=O)C(N)C#N + [H]	395
H	COCNC(=O)CN	CO[CH]NC(=O)CN + [H]	395
ethynyl	C#CC(N)C(=O)NCOC	C#CC(N)C(=O)N[CH]OC + [H]	396
methoxy	COCNC(=O)C(N)OC	CO[CH]NC(=O)C(N)OC + [H]	396
chloro	COCNC(=O)C(N)Cl	CO[CH]NC(=O)C(N)Cl + [H]	396
hydroxy	COCNC(=O)C(N)O	CO[CH]NC(=O)C(N)O + [H]	396
methylsulfonyl	COCNC(=O)C(N)S(C)(=O)=O	CO[CH]NC(=O)C(N)S(C)(=O)=O + [H]	396
methyl	COCNC(=O)C(C)N	CO[CH]NC(=O)C(C)N + [H]	397
phenyl	COCNC(=O)C(N)c1ccccc1	CO[CH]NC(=O)C(N)c1ccccc1 + [H]	398
acetoxy	COCNC(=O)C(N)OC(C)=O	CO[CH]NC(=O)C(N)OC(C)=O + [H]	398
benzyl	COCNC(=O)C(N)Cc1ccccc1	CO[CH]NC(=O)C(N)Cc1ccccc1 + [H]	399
acetamido	COCNC(=O)C(N)NC(C)=O	CO[CH]NC(=O)C(N)NC(C)=O + [H]	399
ethyl	CCC(N)C(=O)NCOC	CCC(N)C(=O)N[CH]OC + [H]	401
amino	COCNC(=O)C(N)N	CO[CH]NC(=O)C(N)N + [H]	401
isopropyl	COCNC(=O)C(N)C(C)C	CO[CH]NC(=O)C(N)C(C)C + [H]	405

substituent	molecule	product	bond dissociation enthalpy (kJ/mol)
4-aminophenyl	Nc1ccc(C[SiH2]F)cc1	[CH2]c1ccc(N)cc1 + F[SiH2]	333
4-cyanophenyl	N#Cc1ccc(C[SiH2]F)cc1	[CH2]c1ccc(C#N)cc1 + F[SiH2]	334
4-fluorophenyl	F[SiH2]Cc1ccc(F)cc1	F[SiH2] + [CH2]c1ccc(F)cc1	337
phenoxy	F[SiH2]COc1ccccc1	F[SiH2] + [CH2]Oc1ccccc1	353
acetyl	CC(=O)C[SiH2]F	[CH2]C(C)=O + F[SiH2]	365
isopropyl	CC(C)C[SiH2]F	[CH2]C(C)C + F[SiH2]	380
benzyl	F[SiH2]CCc1ccccc1	F[SiH2] + [CH2]Cc1ccccc1	382
H	C[SiH2]F	[CH3] + F[SiH2]	395
trimethylsilyl	C[Si](C)(C)C[SiH2]F	[CH2][Si](C)(C)C + F[SiH2]	395

substituent	molecule	product	bond dissociation enthalpy (kJ/mol)
bromo	C=CCC(C)(C)Br	[CH2]C(C)(Br)CC=C + [H]	417
methylsulfonyl	C=CCC(C)(C)S(C)(=O)=O	[CH2]C(C)(CC=C)S(C)(=O)=O + [H]	420
methylthio	C=CCC(C)(C)SC	[CH2]C(C)(CC=C)SC + [H]	421
mercapto	C=CCC(C)(C)S	[CH2]C(C)(S)CC=C + [H]	423
isopropyl	C=CCC(C)(C)C(C)C	[CH2]C(C)(CC=C)C(C)C + [H]	423
acetyl	C=CCC(C)(C)C(C)=O	[CH2]C(C)(CC=C)C(C)=O + [H]	424
formyl	C=CCC(C)(C)C=O	[CH2]C(C)(C=O)CC=C + [H]	424
chloro	C=CCC(C)(C)Cl	[CH2]C(C)(Cl)CC=C + [H]	425
H	C=CCC(C)C	[CH2]C(C)CC=C + [H]	426
amino	C=CCC(C)(C)N	[CH2]C(C)(N)CC=C + [H]	426
ethyl	C=CCC(C)(C)CC	[CH2]C(C)(CC)CC=C + [H]	427
methyl	C=CCC(C)(C)C	[CH2]C(C)(C)CC=C + [H]	427
methoxycarbonyl	C=CCC(C)(C)C(=O)OC	[CH2]C(C)(CC=C)C(=O)OC + [H]	428
aminomethyl	C=CCC(C)(C)CN	[CH2]C(C)(CN)CC=C + [H]	428
benzyl	C=CCC(C)(C)Cc1ccccc1	[CH2]C(C)(CC=C)Cc1ccccc1 + [H]	428
carboxy	C=CCC(C)(C)C(=O)O	[CH2]C(C)(CC=C)C(=O)O + [H]	428
trifluoromethyl	C=CCC(C)(C)C(F)(F)F	[CH2]C(C)(CC=C)C(F)(F)F + [H]	430
acetamido	C=CCC(C)(C)NC(C)=O	[CH2]C(C)(CC=C)NC(C)=O + [H]	431
nitro	C=CCC(C)(C)[N+](=O)[O-]	[CH2]C(C)(CC=C)[N+](=O)[O-] + [H]	432
fluoro	C=CCC(C)(C)F	[CH2]C(C)(F)CC=C + [H]	433